A distorted molecule, calculated positions (Å), displacements from the relaxed shape (Å), forces (kcal/mol/Å, ±0.2) and work on the way back, half of force times distance (kcal/mol). Atoms in the order of the SMILES, hydrogens last

CSCNC(=O)CCO

atom x y z dx dy dz Fx Fy Fz work
C1 0.071 -2.783 0.314 -0.044 0.016 -0.006 -7.6 113.3 124.1 -0.7
S2 -1.686 -2.610 0.564 -0.014 0.073 0.061 -42.1 -27.9 -24.0 1.5
C3 -1.971 -0.894 1.063 -0.185 0.085 -0.028 461.2 -44.3 -91.8 43.3
N4 -1.432 0.130 0.107 -0.049 0.126 -0.012 72.2 -16.7 127.3 3.6
C5 -0.011 0.625 0.330 0.180 -0.025 0.138 -287.6 45.0 -310.0 47.8
O6 0.561 0.566 1.243 -0.023 0.080 0.118 184.3 -40.3 276.0 -12.6
C7 0.225 1.629 -0.833 0.126 0.018 0.109 -140.8 -71.7 -66.3 13.1
C8 1.552 1.804 -1.006 -0.035 -0.110 0.036 149.0 151.4 -18.3 11.3
O9 2.020 2.708 0.323 -0.043 0.105 0.232 37.9 470.4 -473.8 31.1
H10 0.494 -2.787 1.460 -0.119 -0.159 0.190 -6.9 13.1 -67.6 7.1
H11 0.426 -1.984 -0.330 -0.051 0.100 0.085 9.1 -0.1 6.0 0.0
H12 0.318 -3.667 -0.018 -0.012 0.138 0.012 16.6 -105.7 -48.0 7.7
H13 -2.787 -0.742 1.249 0.041 0.089 -0.121 -362.9 60.1 93.9 10.4
H14 -1.148 -0.836 1.879 0.008 0.009 -0.086 -49.5 11.4 -11.4 -0.3
H15 -1.714 0.174 -0.787 0.204 0.090 -0.058 -28.3 -4.3 -83.9 0.6
H16 -0.462 2.474 -0.812 -0.019 -0.064 -0.065 14.9 7.8 21.2 1.1
H17 -0.203 1.288 -2.022 0.070 0.087 -0.139 23.9 -2.6 74.6 4.5
H18 1.726 2.610 -1.826 -0.043 0.053 0.076 3.0 -37.5 29.3 -0.1
H19 2.209 0.952 -1.184 0.069 -0.030 0.012 -2.7 2.8 12.4 0.1
H20 1.964 2.127 0.756 0.092 0.104 -0.081 -43.7 -524.2 430.0 46.7

Sum of the work: 216.1 kcal/mol. Energy above the relaxed shape: 204.0 kcal/mol